## Computed isomers of C9H9NO2 (gas phase, 298.15 K, from a machine-learned potential, ±2 kJ/mol)

isomer	enthalpy above the lowest of these (kJ/mol)
O=C1N[C@H](c2ccccc2)[C@@H]1O	0
COc1ccc(CN=C=O)cc1	3
O=C1C[C@H](Oc2ccccc2)N1	9
N#Cc1ccc(COCO)cc1	20
c1ccc(OC2=NCCO2)cc1	29
O=C1NC[C@H]1Oc1ccccc1	38
C=C[C@H]1C(=O)NC(=O)[C@@H]1C#CC	80
C#CC[C@H]1C(=O)NC(=O)[C@@H]1C=C	84
C#C[C@H]1C(=O)NC(=O)[C@@H]1CC=C	93
C#C[C@H]1C(=O)NC(=O)[C@@H]1C1CC1	123
C#CCOC(=N)Cc1ccco1	230
COOCc1ccc(C#N)cc1	268